Acidities, computed (gas phase, 298.15 K, from a machine-learned potential, ±0.6 kcal/mol)

CSCNc1cccc([N+](=O)[O-])c1

ion formed: atom | deprotonation enthalpy (kcal/mol)
- CSC[N-]c1cccc([N+](=O)[O-])c1: N | 345.2

CSc1cccc(NCC(=O)O)c1

- CSc1cccc(NCC(=O)[O-])c1: O | 331.4
- CSc1cccc([N-]CC(=O)O)c1: N | 341.5
- CSc1cccc(N[CH-]C(=O)O)c1: C | 357.0

CSc1cccc(NCC2CC2)c1

- CSc1cccc([N-]CC2CC2)c1: N | 357.8

CSc1cccc(NCCN)c1

- CSc1cccc([N-]CCN)c1: N | 356.9
- CSc1cccc(NCC[NH-])c1: N | 380.6